## Computed geometry (isolated molecules, Å, at the energy minimum)

17
C6H7F3O
C -0.118 -0.367 0.264
H -0.411 0.502 2.887
C -0.708 -1.399 -2.038
C 0.558 0.712 2.434
H 0.959 1.609 2.903
F -0.767 -1.113 -3.343
H 0.543 -1.209 0.480
F -1.925 -1.820 -1.663
O 0.275 1.873 -2.416
H -1.096 -0.612 0.685
F 0.108 -2.454 -1.895
H -0.237 1.731 0.715
H 1.398 1.135 0.499
H 1.224 -0.118 2.670
C 0.025 0.879 -1.877
C 0.425 0.889 0.930
C -0.253 -0.239 -1.234
SMILES: CCCC(=C=O)C(F)(F)F

17
C6H9ClO
C -0.719 0.795 -0.425
H -0.517 0.693 1.699
H 1.934 0.062 -0.182
C 0.413 -1.065 0.874
H 2.568 -1.279 0.769
C -0.616 2.108 -0.411
H -0.887 0.809 -2.566
H 0.227 -1.779 0.069
C -0.674 0.008 0.864
O -0.506 3.266 -0.394
H 0.323 -1.629 1.803
C -0.940 0.119 -1.730
Cl -2.567 -0.663 -1.815
H 2.028 0.196 1.569
C 1.816 -0.492 0.749
H -1.650 -0.459 1.014
H -0.232 -0.690 -1.887
SMILES: CCCC(=C=O)CCl

18
C6H10O2
H 0.620 0.869 -0.900
H -0.818 -1.019 -2.845
C -0.212 -1.112 -0.768
C -0.401 0.739 0.954
H -1.132 -1.576 -0.410
H 1.571 2.287 1.541
H 0.043 -2.497 -2.419
H 1.145 -0.465 1.810
H 0.927 -0.984 -2.604
O -2.517 1.645 1.878
C -0.282 0.391 -0.512
C 0.768 0.554 1.880
H -1.123 0.812 -1.065
H 0.604 -1.543 -0.184
C -0.003 -1.423 -2.243
O 1.872 1.376 1.529
C -1.523 1.221 1.442
H 0.463 0.726 2.915
SMILES: CCCC(=C=O)CO

23
C10H11NO
C -0.320 -0.029 -2.328
C -1.439 1.670 -0.325
O -2.405 2.267 -0.566
C -0.335 1.000 -0.038
C 2.047 -1.249 -1.878
C 1.499 -0.472 -0.863
H 2.994 -1.748 -1.716
H -0.145 -0.973 -4.239
C 0.276 0.166 -1.076
H 0.431 -0.999 1.707
C 0.005 -0.132 2.215
H -1.903 0.459 3.049
H -0.237 1.975 1.862
C -1.465 -0.384 2.513
H 2.028 -0.375 0.073
H -2.032 -0.528 1.594
N 1.483 -1.437 -3.071
H -1.593 -1.274 3.127
H 0.557 -0.011 3.149
H 1.290 1.349 1.290
H -1.272 0.427 -2.571
C 0.225 1.120 1.363
C 0.313 -0.821 -3.270
SMILES: CCCC(=C=O)c1ccncc1

14
C5H7BrO
Br -1.254 -0.090 -2.527
O -3.060 -1.421 0.420
C 0.441 1.314 0.912
H 0.333 -1.443 0.718
C -2.090 -1.127 -0.153
H 1.184 0.883 -1.063
C -0.990 -0.805 -0.794
C 1.122 0.395 -0.089
H 2.147 0.190 0.226
H -0.575 1.551 0.597
H 0.385 0.845 1.896
H 0.986 2.250 1.019
H 0.971 -1.598 -0.912
C 0.401 -0.942 -0.251
SMILES: CCCC(Br)=C=O

14
C5H8O
H 0.348 1.346 1.563
C 0.594 -0.990 -1.034
H 0.096 -1.944 -1.116
C -0.192 0.298 -0.982
H -1.763 -0.459 0.272
C 1.904 -1.021 -0.959
C -1.088 0.400 0.251
H -1.716 1.288 0.149
H -0.969 0.537 2.410
H -0.801 0.375 -1.884
H 0.498 1.144 -0.999
H 0.323 -0.411 1.676
C -0.303 0.471 1.551
O 3.067 -1.034 -0.898
SMILES: CCCC=C=O